Calculated positions (Å), relaxed molecules. Atoms in the order of the SMILES, hydrogens last

C=C[C@H]([N+](=O)[O-])[S@](C)=O:

Bonds of each atom but hydrogen, with their lengths:
C1: C2 1.333, H10 1.080, H11 1.081
C2: C1 1.333, C3 1.478, H12 1.080
C3: C2 1.478, N4 1.491, S7 1.879, H13 1.086
N4: C3 1.491, O5 1.218, O6 1.224
O5: N4 1.218
O6: N4 1.224
S7: C3 1.879, C8 1.791, O9 1.475
C8: S7 1.791, H14 1.089, H15 1.087, H16 1.086
O9: S7 1.475

{"atoms": ["C", "C", "C", "N", "O", "O", "S", "C", "O", "H", "H", "H", "H", "H", "H", "H"],
 "positions": [[0.674, 2.093, 0.454], [0.759, 0.768, 0.569], [-0.44, -0.056, 0.83], [-0.139, -1.331, 1.542], [-0.918, -1.676, 2.413], [0.839, -1.966, 1.17], [-1.393, -0.508, -0.725], [-0.002, -0.961, -1.759], [-1.882, 0.792, -1.221], [1.545, 2.683, 0.21], [-0.264, 2.612, 0.592], [1.688, 0.239, 0.413], [-1.202, 0.451, 1.414], [0.581, -1.739, -1.269], [-0.431, -1.332, -2.686], [0.588, -0.068, -1.945]]}

BrCCC[C@H]1CO1:

Bonds of each atom but hydrogen, with their lengths:
Br1: C2 1.954
C2: Br1 1.954, C3 1.511, H8 1.087, H9 1.085
C3: C2 1.511, C4 1.523, H10 1.092, H11 1.091
C4: C3 1.523, C5 1.498, H12 1.092, H13 1.092
C5: C4 1.498, C6 1.461, O7 1.433, H14 1.085
C6: C5 1.461, O7 1.431, H15 1.081, H16 1.082
O7: C5 1.433, C6 1.431

{"atoms": ["Br", "C", "C", "C", "C", "C", "O", "H", "H", "H", "H", "H", "H", "H", "H", "H"],
 "positions": [[-2.208, -1.539, 2.134], [-0.292, -1.607, 1.758], [0.025, -1.143, 0.355], [-0.297, 0.325, 0.109], [0.096, 0.742, -1.275], [0.65, 2.064, -1.556], [1.501, 0.915, -1.496], [0.172, -0.978, 2.513], [-0.011, -2.642, 1.921], [1.094, -1.3, 0.194], [-0.506, -1.769, -0.364], [-1.366, 0.499, 0.247], [0.236, 0.948, 0.83], [-0.404, 0.225, -2.087], [0.538, 2.496, -2.541], [0.774, 2.764, -0.74]]}

CC(=O)C[C@H](O)[C@@H](O)CC(=O)O:

Bonds of each atom but hydrogen, with their lengths:
C1: C2 1.499, H13 1.085, H14 1.090, H15 1.090
C2: C1 1.499, O3 1.217, C4 1.515
O3: C2 1.217
C4: C2 1.515, C5 1.524, H16 1.090, H17 1.094
C5: C4 1.524, O6 1.419, C7 1.530, H18 1.092
O6: C5 1.419, H19 0.969
C7: C5 1.530, O8 1.416, C9 1.518, H20 1.094
O8: C7 1.416, H21 0.964
C9: C7 1.518, C10 1.498, H22 1.091, H23 1.093
C10: C9 1.498, O11 1.208, O12 1.345
O11: C10 1.208
O12: C10 1.345, H24 0.964

{"atoms": ["C", "C", "O", "C", "C", "O", "C", "O", "C", "C", "O", "O", "H", "H", "H", "H", "H", "H", "H", "H", "H", "H", "H", "H"],
 "positions": [[0.176, -1.834, -2.295], [0.938, -1.114, -1.223], [1.743, -1.687, -0.513], [0.697, 0.376, -1.097], [1.11, 0.971, 0.244], [2.489, 0.749, 0.497], [0.302, 0.482, 1.448], [0.868, 1.05, 2.615], [-1.149, 0.929, 1.44], [-2.083, 0.038, 0.68], [-1.796, -0.998, 0.13], [-3.337, 0.525, 0.678], [0.558, -2.843, -2.409], [-0.875, -1.864, -2.008], [0.25, -1.291, -3.237], [-0.345, 0.595, -1.33], [1.296, 0.85, -1.88], [0.991, 2.056, 0.2], [2.626, -0.198, 0.346], [0.348, -0.61, 1.495], [1.822, 1.022, 2.479], [-1.501, 0.956, 2.472], [-1.252, 1.95, 1.065], [-3.879, -0.112, 0.199]]}